Geometry and vibrations of CS(=O)(=O)/C=C(\O)Cc1ccc(C#N)cc1, C11H11NO3S (computed, gas phase, Å, at the energy minimum)

Frequencies (harmonic, cm-1): 26, 30, 36, 72, 100, 107, 152, 196, 226, 254, 295, 313, 332, 340, 390, 408, 409, 484, 500, 514, 547, 562, 581, 608, 656, 722, 729, 760, 785, 820, 832, 845, 857, 880, 944, 956, 978, 979, 989, 992, 1042, 1127, 1143, 1160, 1200, 1202, 1219, 1236, 1312, 1318, 1338, 1348, 1356, 1400, 1444, 1459, 1462, 1473, 1475, 1551, 1613, 1662, 1675, 2283, 3049, 3060, 3094, 3166, 3177, 3183, 3186, 3211, 3212, 3227, 3463
Zero-point energy: 5.563 eV
Entropy at 298.15 K (vibrations below 60 cm^-1 counted as 60): 518.3 J/(mol K)
Rotational constants (GHz): 0.916, 0.228, 0.204

27
C11H11NO3S
O 4.02 -0.11 -0.69
H 3.00 -0.96 -1.81
C -2.45 -1.12 1.52
C -0.15 -1.33 -1.49
C -2.89 0.77 0.08
O 3.38 0.21 1.69
S 3.12 0.44 0.30
H 0.76 0.19 0.62
C -4.14 0.53 2.17
H 2.89 2.40 -0.99
H -0.95 -2.48 0.84
C -1.49 -1.57 0.62
C -3.15 0.06 1.25
H -2.66 -1.67 2.42
C -1.92 0.31 -0.81
H -3.44 1.68 -0.12
C -1.22 -0.86 -0.54
O 2.11 -1.26 -2.08
H 4.09 2.55 0.33
H 2.35 2.62 0.71
C 3.10 2.19 0.06
C 1.24 -0.84 -1.17
N -4.94 0.91 2.91
C 1.52 -0.08 -0.09
H -0.10 -2.42 -1.50
H -1.72 0.87 -1.71
H -0.37 -1.02 -2.51